Conformers, calculated (gas phase, atoms numbered as in the SMILES, hydrogens last, ±0.004 eV)

**O=[N+]([O-])c1ccc(/C=C/C=C/C=C/Br)cc1**

conformer: shape, energy above the lowest (eV)
1: O1-N2-C4-C5 1°; C6-C7-C8-C9 -2°; C8-C9-C10-C11 179°; C10-C11-C12-C13 180°, 0.000
2: O1-N2-C4-C5 179°; C6-C7-C8-C9 177°; C8-C9-C10-C11 -180°; C10-C11-C12-C13 -29°, 0.136
3: O1-N2-C4-C5 0°; C6-C7-C8-C9 168°; C8-C9-C10-C11 -24°; C10-C11-C12-C13 180°, 0.144
4: O1-N2-C4-C5 0°; C6-C7-C8-C9 165°; C8-C9-C10-C11 -29°; C10-C11-C12-C13 -33°, 0.272

**O=[N+]([O-])c1ccc(/C=C/C=C\C=C/Br)cc1**

1: O1-N2-C4-C5 180°; C6-C7-C8-C9 180°; C8-C9-C10-C11 -180°; C10-C11-C12-C13 -180°, 0.000
2: O1-N2-C4-C5 180°; C6-C7-C8-C9 16°; C8-C9-C10-C11 177°; C10-C11-C12-C13 -56°, 0.136
3: O1-N2-C4-C5 2°; C6-C7-C8-C9 -167°; C8-C9-C10-C11 39°; C10-C11-C12-C13 -173°, 0.137